## Geometry (calculated, gas phase, Å, at the energy minimum)

### O/C=C/C=C/F, C4H5FO

11
O/C=C/C=C/F C4H5FO
C -0.2391 -0.1454 0.3490
H 2.5114 0.1935 0.3703
F 2.7636 0.8280 -1.5339
C -1.5611 -0.2437 0.1690
H 0.2315 0.5530 -1.6691
H 0.1915 -0.4042 1.3107
H -2.0380 0.0014 -0.7690
C 1.9663 0.4114 -0.5358
O -2.4674 -0.6473 1.0958
H -2.0102 -0.8461 1.9170
C 0.6515 0.2993 -0.7041

Rotational constants (GHz): 30.621, 1.201, 1.156

### O/C=C\C=C/F, C4H5FO

11
O/C=C\C=C/F C4H5FO
H -0.3941 2.0973 0.2994
H -0.5825 0.9144 -1.8198
C 0.6725 0.7310 1.3339
C -0.4747 -1.0027 -1.1055
C -0.0287 1.0795 0.2594
O -0.3106 -1.9806 -0.1960
F 1.2571 -0.4887 1.4576
H 0.8608 1.3537 2.1921
C -0.3516 0.3254 -0.9444
H 0.1258 -1.6273 0.5870
H -0.7739 -1.4020 -2.0636

Rotational constants (GHz): 5.580, 3.230, 2.117

### C#CC/N=C/C=C/N, C6H8N2

16
C#CC/N=C/C=C/N C6H8N2
H -0.5016 -2.2607 -3.3104
H 0.7778 4.7496 1.6718
H 0.8882 -3.1575 -3.0163
C 0.3182 -1.9620 -1.4734
C -0.4195 -0.9243 -1.0408
C -0.4081 1.2246 1.9552
H -1.2732 1.1965 2.6195
C -0.1346 -0.2928 0.2253
N -0.8117 0.6981 0.6600
H 1.1376 -2.3274 -0.8662
C 0.0492 2.6111 1.8435
H 0.7028 -0.7080 0.8022
H -1.2450 -0.5327 -1.6211
H 0.3856 0.6245 2.4181
N 0.0950 -2.6862 -2.6223
C 0.4393 3.7474 1.7548

Rotational constants (GHz): 8.963, 0.662, 0.644

### C#CC/N=C\C=C/N, C6H8N2

16
C#CC/N=C\C=C/N C6H8N2
H 2.7822 -0.0545 0.5643
N -1.6930 0.6452 0.0689
N 1.8947 0.4042 2.3657
H 0.8779 0.0505 -0.8286
C -0.6008 0.5026 0.7247
H -2.5414 0.9587 -1.7948
C 1.8240 0.1650 1.0156
H 2.6750 0.0053 2.8526
C -1.2803 -1.9366 -2.2552
C 0.7315 0.2352 0.2237
H 1.0418 0.4092 2.8945
C -1.6089 0.5683 -1.3924
H -0.7155 0.5913 1.8042
H -1.1600 -2.9362 -2.5910
H -0.7987 1.1947 -1.7775
C -1.4283 -0.8026 -1.8750

Rotational constants (GHz): 4.319, 1.056, 0.911

### O=C(CC1CC1)OCS, C6H10O2S

19
O=C(CC1CC1)OCS C6H10O2S
H -2.6680 -2.0763 -1.8385
H -2.9773 -0.3226 -1.4666
H -2.0703 -2.4736 0.5793
C 2.2723 1.8308 1.2954
H -0.0718 0.6581 -1.6668
C -2.0693 -1.4585 0.2151
H 2.2205 1.1729 2.1567
H -1.1605 1.0425 -0.3561
S 3.8132 1.5576 0.4085
O 1.1032 1.6682 0.4924
O 1.3683 -0.5556 0.6849
C -0.4185 0.3150 -0.6884
H -2.3822 -0.7165 0.9356
C 0.7660 0.3857 0.2373
C -2.4256 -1.2203 -1.2284
C -1.0071 -1.0626 -0.7663
H 2.2666 2.8703 1.6034
H -0.3123 -1.8381 -1.0533
H 3.7528 0.2230 0.4557

Rotational constants (GHz): 4.651, 0.547, 0.537

### C=CCC(=O)Nc1cccc(CO)c1, C11H13NO2

27
C=CCC(=O)Nc1cccc(CO)c1 C11H13NO2
C 0.9996 0.9906 2.7843
H -4.0010 1.1391 -1.3036
C -2.5457 0.2212 -2.5863
C -0.1125 0.9605 1.9499
H 3.8792 -0.1045 -0.8341
O -2.7458 1.3816 0.8400
H -1.0300 1.4531 2.2215
C -2.3790 -0.9364 -3.2264
H 1.2401 -0.8836 -0.5655
C -3.2431 0.3589 -1.2694
H -3.7455 -0.5761 -1.0122
C 2.1870 0.3637 2.4286
H -2.1459 1.1306 -3.0210
H 3.4660 -2.0942 1.0943
H -1.8628 -0.9872 -4.1738
H -0.8867 -0.3215 -1.0274
C 1.1682 -0.3560 0.3781
C 3.5408 -1.0394 0.8316
C -2.3389 0.7171 -0.0928
H -2.7708 -1.8607 -2.8213
C -0.0218 0.2813 0.7339
H 4.3808 -0.6201 1.3917
H 3.0461 0.4084 3.0852
N -1.0822 0.1921 -0.1832
C 2.2735 -0.3201 1.2181
H 0.9343 1.5230 3.7228
O 3.7961 -1.0213 -0.5630

Rotational constants (GHz): 1.064, 0.382, 0.286